Conformers (computed, gas phase, atoms numbered as in the SMILES, hydrogens last, ±0.4 kJ/mol):

**N#CCCC(=O)OCc1ccc([N+](=O)[O-])cc1**

conformer: shape | relative energy (kJ/mol)
- 1: C2-C3-C4-C5 -180°; C3-C4-C5-O6 6°; C4-C5-O7-C8 -177°; C5-O7-C8-C9 84°; O7-C8-C9-C10 80° | 0.00
- 2: C2-C3-C4-C5 -68°; C3-C4-C5-O6 -23°; C4-C5-O7-C8 178°; C5-O7-C8-C9 -84°; O7-C8-C9-C10 -82° | 1.24
- 3: C2-C3-C4-C5 -68°; C3-C4-C5-O6 -23°; C4-C5-O7-C8 -179°; C5-O7-C8-C9 85°; O7-C8-C9-C10 84° | 1.94
- 4: C2-C3-C4-C5 62°; C3-C4-C5-O6 46°; C4-C5-O7-C8 173°; C5-O7-C8-C9 -80°; O7-C8-C9-C10 -76° | 2.51
- 5: C2-C3-C4-C5 -180°; C3-C4-C5-O6 -1°; C4-C5-O7-C8 180°; C5-O7-C8-C9 -179°; O7-C8-C9-C10 -132° | 3.77

**OB(O)C[C@H](Cl)CF**

- 1: H9-O1-B2-O3 -176°; O1-B2-O3-H10 2°; O1-B2-C4-C5 30°; B2-C4-C5-Cl6 -64°; C4-C5-C7-F8 -175° | 0.00
- 2: H9-O1-B2-O3 178°; O1-B2-O3-H10 -2°; O1-B2-C4-C5 -38°; B2-C4-C5-Cl6 65°; C4-C5-C7-F8 -173° | 0.98
- 3: H9-O1-B2-O3 3°; O1-B2-O3-H10 0°; O1-B2-C4-C5 46°; B2-C4-C5-Cl6 52°; C4-C5-C7-F8 -61° | 15.51

**C#CC[C@H](C(=O)NCC(=O)O)C(C)C**

- 1: C2-C3-C4-C5 -60°; C3-C4-C5-O6 -68°; C4-C5-N7-C8 -172°; C5-N7-C8-C9 166°; N7-C8-C9-O10 -3° | 0.00
- 2: C2-C3-C4-C5 179°; C3-C4-C5-O6 -48°; C4-C5-N7-C8 177°; C5-N7-C8-C9 -177°; N7-C8-C9-O10 3° | 2.31
- 3: C2-C3-C4-C5 68°; C3-C4-C5-O6 -96°; C4-C5-N7-C8 -173°; C5-N7-C8-C9 169°; N7-C8-C9-O10 0° | 8.90
- 4: C2-C3-C4-C5 -71°; C3-C4-C5-O6 -40°; C4-C5-N7-C8 169°; C5-N7-C8-C9 -71°; N7-C8-C9-O10 169° | 13.46

**C#C[C@H](C=C)C[C@H](C=C)Oc1ccccc1**

- 1: C2-C3-C4-C5 129°; C2-C3-C6-C7 -174°; C3-C6-C7-C8 -180°; C6-C7-C8-C9 107°; C6-C7-O10-C11 -160° | 0.00
- 2: C2-C3-C4-C5 0°; C2-C3-C6-C7 66°; C3-C6-C7-C8 -161°; C6-C7-C8-C9 -115°; C6-C7-O10-C11 -148° | 1.86
- 3: C2-C3-C4-C5 -4°; C2-C3-C6-C7 -59°; C3-C6-C7-C8 -70°; C6-C7-C8-C9 -119°; C6-C7-O10-C11 -79° | 5.13
- 4: C2-C3-C4-C5 126°; C2-C3-C6-C7 62°; C3-C6-C7-C8 -162°; C6-C7-C8-C9 -116°; C6-C7-O10-C11 -151° | 5.28
- 5: C2-C3-C4-C5 -2°; C2-C3-C6-C7 69°; C3-C6-C7-C8 -158°; C6-C7-C8-C9 107°; C6-C7-O10-C11 -154° | 5.45

**C#C[C@H](C=C)C[C@@H](C=C)Oc1ccccc1**

- 1: C2-C3-C4-C5 117°; C2-C3-C6-C7 -174°; C3-C6-C7-C8 68°; C6-C7-C8-C9 -109°; C6-C7-O10-C11 164° | 0.00
- 2: C2-C3-C4-C5 -125°; C2-C3-C6-C7 -58°; C3-C6-C7-C8 180°; C6-C7-C8-C9 -125°; C6-C7-O10-C11 161° | 1.69
- 3: C2-C3-C4-C5 -5°; C2-C3-C6-C7 -163°; C3-C6-C7-C8 165°; C6-C7-C8-C9 115°; C6-C7-O10-C11 154° | 3.50
- 4: C2-C3-C4-C5 124°; C2-C3-C6-C7 -61°; C3-C6-C7-C8 179°; C6-C7-C8-C9 -9°; C6-C7-O10-C11 151° | 4.79
- 5: C2-C3-C4-C5 -8°; C2-C3-C6-C7 76°; C3-C6-C7-C8 176°; C6-C7-C8-C9 -108°; C6-C7-O10-C11 154° | 5.63

**CCN[C@@]1(S)CC[C@H](SCNC)CC1**

- 1: C1-C2-N3-C4 -171°; C2-N3-C4-S5 64°; N3-C4-S5-H21 176°; C7-C8-S9-C10 72°; C8-S9-C10-N11 64°; N3 on C4 equatorial; S5 on C4 axial; S9 on C8 equatorial | 0.00
- 2: C1-C2-N3-C4 -170°; C2-N3-C4-S5 64°; N3-C4-S5-H21 177°; C7-C8-S9-C10 170°; C8-S9-C10-N11 -157°; N3 on C4 equatorial; S5 on C4 axial; S9 on C8 equatorial | 3.65
- 3: C1-C2-N3-C4 175°; C2-N3-C4-S5 -71°; N3-C4-S5-H21 -48°; C7-C8-S9-C10 71°; C8-S9-C10-N11 63°; N3 on C4 equatorial; S5 on C4 axial; S9 on C8 equatorial | 4.25
- 4: C1-C2-N3-C4 176°; C2-N3-C4-S5 169°; N3-C4-S5-H21 52°; C7-C8-S9-C10 176°; C8-S9-C10-N11 98°; N3 on C4 equatorial; S5 on C4 axial; S9 on C8 equatorial | 7.15
- 5: C1-C2-N3-C4 175°; C2-N3-C4-S5 168°; N3-C4-S5-H21 51°; C7-C8-S9-C10 154°; C8-S9-C10-N11 71°; N3 on C4 equatorial; S5 on C4 axial; S9 on C8 equatorial | 10.23